Computed geometry (isolated molecules, Å, at the energy minimum)

22
C7H13BrS
H -0.745 2.760 -1.518
H -0.130 1.323 -2.326
C 0.470 -0.415 0.466
Br -2.996 0.781 -1.672
C 1.510 0.449 -0.239
H -0.171 -2.102 2.756
H 0.755 2.354 0.414
H 0.351 -3.704 2.215
S 1.199 -2.043 0.775
H 1.794 -0.037 -1.177
C 0.953 1.839 -0.530
C -0.034 -2.742 1.886
H -0.986 -2.900 1.386
H -1.660 1.372 0.305
H -1.569 -1.092 0.151
C -0.813 -0.498 -0.361
H 0.246 0.028 1.443
H -0.593 -0.989 -1.311
H 2.409 0.516 0.375
H 1.693 2.435 -1.065
C -0.335 1.765 -1.348
C -1.347 0.899 -0.625

Structure: CS[C@H]1CCC[C@@H](Br)C1